## Calculated geometry of OCC[C@@H]1CC[C@@H](CO)CC1, C9H18O2 (gas phase, Å, at the energy minimum)

29
OCC[C@@H]1CC[C@@H](CO)CC1 C9H18O2
C -0.87 0.53 -0.28
H 0.93 -1.39 -1.20
H 1.06 1.48 -0.17
H -1.95 -0.10 1.48
H 1.80 -0.35 1.52
C -0.91 0.03 1.16
H -1.36 -0.21 -0.92
H 3.11 -2.27 0.63
H -0.48 0.81 1.81
C 2.10 -2.40 1.03
O 2.16 -2.88 2.37
H 1.62 -3.19 0.46
C -1.75 2.39 -1.81
H 2.39 -0.48 -0.88
H -0.60 -2.05 0.74
H -1.19 2.60 0.23
H -2.36 3.30 -1.80
C -1.66 1.84 -0.40
O -2.34 1.40 -2.64
H -0.76 2.66 -2.18
C 0.58 0.68 -0.75
H -2.46 1.77 -3.51
H 2.62 -2.23 2.90
H 0.61 0.97 -1.79
H -0.16 -1.59 2.38
C 1.36 -0.62 -0.56
H -2.67 1.68 -0.03
C -0.13 -1.26 1.34
C 1.32 -1.11 0.89

Rotational constants (GHz): 2.879, 0.460, 0.431